**Bond strengths (computed, isolated molecules, 298.15 K, ±0.5 kcal/mol)**

O=C(O)c1ccc2nc(F)[nH]c2c1

| bond | radicals formed | bond dissociation enthalpy (kcal/mol) |
| --- | --- | --- |
| C-O | O=[C]c1ccc2nc(F)[nH]c2c1 + hydroxyl radical, [OH] | 109.6 |
| C-C | O=[C]O + Fc1nc2cc[c]cc2[nH]1 | 108.1 |
| C-F | O=C(O)c1ccc2n[c][nH]c2c1 + fluorine atom, [F] | 130.0 |
| O-H | [O]C(=O)c1ccc2nc(F)[nH]c2c1 + hydrogen atom, [H] | 109.5 |
| C-H | O=C(O)c1[c]cc2nc(F)[nH]c2c1 + hydrogen atom, [H] | 114.3 |
| C-H | O=C(O)c1c[c]c2nc(F)[nH]c2c1 + hydrogen atom, [H] | 115.2 |
| N-H | O=C(O)c1ccc2c(c1)[N]C(F)=N2 + hydrogen atom, [H] | 97.5 |
| C-H | O=C(O)c1[c]c2[nH]c(F)nc2cc1 + hydrogen atom, [H] | 115.2 |

C#Cc1cc([N+](=O)[O-])on1

| bond | radicals formed | bond dissociation enthalpy (kcal/mol) |
| --- | --- | --- |
| C-C | [C]#C + O=[N+]([O-])c1c[c]no1 | 141.9 |
| C-H | [C]#Cc1cc([N+](=O)[O-])on1 + hydrogen atom, [H] | 134.7 |
| C-H | C#Cc1[c]c([N+](=O)[O-])on1 + hydrogen atom, [H] | 124.0 |
| C-N | C#Cc1c[c]on1 + O=[N+][O-] | 69.1 |

N#CCOCO

| bond | radicals formed | bond dissociation enthalpy (kcal/mol) |
| --- | --- | --- |
| C-C | [C]#N + [CH2]OCO | 114.5 |
| C-O | [CH2]C#N + [O]CO | 74.2 |
| C-O | N#CC[O] + [CH2]O | 91.9 |
| C-O | [CH2]OCC#N + hydroxyl radical, [OH] | 99.4 |
| C-H | N#C[CH]OCO + hydrogen atom, [H] | 87.6 |
| C-H | N#CCO[CH]O + hydrogen atom, [H] | 98.2 |
| O-H | N#CCOC[O] + hydrogen atom, [H] | 105.4 |